# Enthalpies of isomers, calculated (gas phase, 298.15 K)

## C7H11ClO3S (±0.01 eV)

isomer: enthalpy above the lowest of these (eV)
C=C[C@H](Cl)OC/C=C\S(C)(=O)=O: 0.090
C=C[C@H](Cl)OC/C=C/S(C)(=O)=O: 0.000

## C9H8N4O6S (±0.04 eV)

COC(=O)c1nnc(C(=O)Oc2nnoc2CCO)s1: 0.144
C=Cc1c(C(N)=O)nnnc1C(=O)OC(=O)S(C)(=O)=O: 0.000

## C13H10O2 (±0.03 eV)

O=C(c1ccoc1)c1cccc2c1CC2: 1.804
O=C1C=CC(=O)C(Cc2ccccc2)=C1: 0.782
O=C(c1ccccc1)c1ccc(O)cc1: 0.000

## C7H6F3NO3 (±0.03 eV)

O=N[C@H](COC(F)(F)F)c1ccco1: 3.286
ONc1cccc(OC(F)(F)F)c1O: 1.844
CC(=O)Oc1ccc(OC(F)(F)F)[nH]1: 0.513
N#CCCC(=O)OC(=O)CC(F)(F)F: 0.000